Isomers (computed, isolated molecules, 298.15 K)

**C6H10O2 (±0.016 eV)**

isomer,relative enthalpy (eV)
C1CC1C1COOC1,3.324
C=COC/C=C/OC,1.607
CC[C@H](O)/C=C/C=O,0.355
C[C@H](C=O)CCC=O,0.000
C=C[C@H](C=O)CCO,0.625
C=C[C@H]1O[C@@H]1CCO,1.414
CC(=O)/C=C\CCO,0.214
C1CC([C@H]2COO2)C1,3.954

**C10H18O (±0.009 eV)**

isomer,relative enthalpy (eV)
C=C[C@H](COC)C[C@@H](C)C=C,0.000
C=C[C@H](COC)C[C@H](C)C=C,0.016

**C8H8N4O2S (±0.03 eV)**

isomer,relative enthalpy (eV)
CSc1onc2ncc(NC(C)=O)nc12,1.314
N#CN1CCC[C@H](C(=O)O)c2nsnc21,0.000
COc1ccc(COc2nnsn2)cn1,1.260

**C8H13NO4 (±0.01 eV)**

isomer,relative enthalpy (eV)
COC(=O)[C@@H]1CC[C@H]([N+](=O)[O-])CC1,0.014
COC(=O)[C@@H]1CC[C@@H]([N+](=O)[O-])CC1,0.000